Computed bond dissociation enthalpy by substituent (gas phase, 298.15 K, from a machine-learned potential, ±2 kJ/mol):

substituent	molecule	product	bond dissociation enthalpy (kJ/mol)
H	CC(CC=O)C(C)(C)C	CC(C[C]=O)C(C)(C)C + [H]	372.5
allyl	C=CCCC(CC=O)C(C)(C)C	C=CCCC(C[C]=O)C(C)(C)C + [H]	373.2
propynyl	CC#CCC(CC=O)C(C)(C)C	CC#CCC(C[C]=O)C(C)(C)C + [H]	373.6
formyl	CC(C)(C)C(CC=O)CC=O	CC(C)(C)C(C[C]=O)CC=O + [H]	373.9
chloromethyl	CC(C)(C)C(CC=O)CCCl	CC(C)(C)C(C[C]=O)CCCl + [H]	374.5
carboxy	CC(C)(C)C(CC=O)CC(=O)O	CC(C)(C)C(C[C]=O)CC(=O)O + [H]	376.0

substituent	molecule	product	bond dissociation enthalpy (kJ/mol)
dimethylamino	CN(C)C(C=O)CO	CN(C)C([C]=O)CO + [H]	365.2
acetyl	CC(=O)C(C=O)CO	CC(=O)C([C]=O)CO + [H]	374.6
methyl	CC(C=O)CO	CC([C]=O)CO + [H]	375.3
carboxymethyl	O=CC(CO)CC(=O)O	O=[C]C(CO)CC(=O)O + [H]	375.9
H	O=CCCO	O=[C]CCO + [H]	376.6
fluoro	O=CC(F)CO	O=[C]C(F)CO + [H]	377.4
4-pyridyl	O=CC(CO)c1ccncc1	O=[C]C(CO)c1ccncc1 + [H]	379.7
chloro	O=CC(Cl)CO	O=[C]C(Cl)CO + [H]	381.1
2-hydroxyethyl	O=CC(CO)CCO	O=[C]C(CO)CCO + [H]	382.0